Torsional energies (computed, isolated molecules, the rest relaxed at each angle, atoms numbered as in the SMILES, hydrogens last, ±0.1 kcal/mol)

**CO/C=C/N**

C1-O2-C3-C4 angle (degrees)  torsional energy (kcal/mol)
0                            0.0
30                           1.3
60                           3.3
90                           2.3
120                          1.4
150                          1.2
180                          1.8
210                          1.2
240                          1.4
270                          2.3
300                          3.3
330                          1.3

**C[C@@H](Br)c1ccccc1**

C1-C2-C4-C5 angle (degrees)  torsional energy (kcal/mol)
0                            0.9
30                           2.3
60                           2.0
90                           0.7
120                          0.0
150                          0.3
180                          1.0
210                          2.5
240                          2.0
270                          0.9
300                          0.0
330                          0.3